Conformers, computed (isolated molecules, atoms numbered as in the SMILES, hydrogens last, machine-learned potential, ±0.4 kJ/mol)

**C#C[C@H]1CC[C@@H](Br)C[C@@]1(C(C)=O)C(C)C**

conformer: shape | energy above the lowest (kJ/mol)
1: C8-C9-C10-C11 30°; C8-C9-C13-C14 -64°; C2 on C3 axial; Br7 on C6 equatorial; C10 on C9 axial; C13 on C9 equatorial | 0.00
2: C8-C9-C10-C11 40°; C8-C9-C13-C14 37°; C2 on C3 axial; Br7 on C6 equatorial; C10 on C9 axial; C13 on C9 equatorial | 4.42
3: C8-C9-C10-C11 -157°; C8-C9-C13-C14 173°; C2 on C3 axial; Br7 on C6 equatorial; C10 on C9 axial; C13 on C9 equatorial | 4.62
4: C8-C9-C10-C11 -170°; C8-C9-C13-C14 39°; C2 on C3 axial; Br7 on C6 equatorial; C10 on C9 axial; C13 on C9 equatorial | 9.48
5: C8-C9-C10-C11 26°; C8-C9-C13-C14 -87°; C2 on C3 axial; Br7 on C6 equatorial; C10 on C9 axial; C13 on C9 equatorial | 15.85

**C#C[C@H]1CC[C@](C#C)(CO)[C@@H](S(=O)(=O)Nc2cnccn2)C1**

1: C5-C6-C9-O10 169°; C6-C9-O10-H32 -43°; C6-C11-S12-O13 174°; C11-S12-N15-C16 -66°; S12-N15-C16-C17 -61°; C2 on C3 equatorial; C7 on C6 axial; C9 on C6 equatorial; S12 on C11 equatorial; hydrogen bond N15-H···O10 1.87 Å | 0.00
2: C5-C6-C9-O10 -69°; C6-C9-O10-H32 -91°; C6-C11-S12-O13 -67°; C11-S12-N15-C16 55°; S12-N15-C16-C17 52°; C2 on C3 equatorial; C7 on C6 axial; C9 on C6 equatorial; S12 on C11 equatorial; hydrogen bond O10-H···O13 2.08 Å | 0.76
3: C5-C6-C9-O10 -72°; C6-C9-O10-H32 -91°; C6-C11-S12-O13 -178°; C11-S12-N15-C16 169°; S12-N15-C16-C17 -46°; C2 on C3 equatorial; C7 on C6 axial; C9 on C6 equatorial; S12 on C11 equatorial; hydrogen bond O10-H···O14 2.11 Å | 7.09
4: C5-C6-C9-O10 166°; C6-C9-O10-H32 -42°; C6-C11-S12-O13 175°; C11-S12-N15-C16 -66°; S12-N15-C16-C17 -171°; C2 on C3 equatorial; C7 on C6 axial; C9 on C6 equatorial; S12 on C11 equatorial; hydrogen bond N15-H···O10 1.96 Å | 9.88

**C#C[C@H]1CC[C@@](C#C)(CO)[C@@H](S(=O)(=O)Nc2cnccn2)C1**

1: C5-C6-C9-O10 -166°; C6-C9-O10-H32 -91°; C6-C11-S12-O13 69°; C11-S12-N15-C16 -79°; S12-N15-C16-C17 -12°; C2 on C3 equatorial; C7 on C6 equatorial; C9 on C6 axial; S12 on C11 equatorial; hydrogen bond O10-H···O13 1.93 Å | 0.00
2: C5-C6-C9-O10 -54°; C6-C9-O10-H32 -69°; C6-C11-S12-O13 45°; C11-S12-N15-C16 -61°; S12-N15-C16-C17 -25°; C2 on C3 equatorial; C7 on C6 equatorial; C9 on C6 axial; S12 on C11 equatorial | 5.03
3: C5-C6-C9-O10 74°; C6-C9-O10-H32 86°; C6-C11-S12-O13 57°; C11-S12-N15-C16 -65°; S12-N15-C16-C17 -175°; C2 on C3 equatorial; C7 on C6 equatorial; C9 on C6 axial; S12 on C11 equatorial; hydrogen bond O10-H···O13 2.03 Å | 8.49
4: C5-C6-C9-O10 -52°; C6-C9-O10-H32 -66°; C6-C11-S12-O13 53°; C11-S12-N15-C16 -63°; S12-N15-C16-C17 -176°; C2 on C3 equatorial; C7 on C6 equatorial; C9 on C6 axial; S12 on C11 equatorial | 12.00
5: C5-C6-C9-O10 -159°; C6-C9-O10-H32 61°; C6-C11-S12-O13 -165°; C11-S12-N15-C16 -66°; S12-N15-C16-C17 -25°; hydrogen bond N15-H···O10 1.98 Å | 14.19